Computed conformers (gas phase, atoms numbered as in the SMILES, hydrogens last, ±0.1 kcal/mol)

FC(F)COC(=S)CC(F)F:

conformer  shape                                                                                     relative energy (kcal/mol)
1          F1-C2-C4-O5 67°; C2-C4-O5-C6 179°; C4-O5-C6-S7 0°; O5-C6-C8-C9 110°; C6-C8-C9-F10 178°    0.00
2          F1-C2-C4-O5 66°; C2-C4-O5-C6 85°; C4-O5-C6-S7 0°; O5-C6-C8-C9 115°; C6-C8-C9-F10 180°     0.49
3          F1-C2-C4-O5 -66°; C2-C4-O5-C6 -178°; C4-O5-C6-S7 2°; O5-C6-C8-C9 60°; C6-C8-C9-F10 -180°  0.65
4          F1-C2-C4-O5 -59°; C2-C4-O5-C6 -178°; C4-O5-C6-S7 0°; O5-C6-C8-C9 122°; C6-C8-C9-F10 178°  1.08
5          F1-C2-C4-O5 69°; C2-C4-O5-C6 178°; C4-O5-C6-S7 2°; O5-C6-C8-C9 78°; C6-C8-C9-F10 -63°     1.79

17
FC(F)COC(=S)CC(F)F conformer 1, 0.00 kcal/mol
F 0.55 0.14 -3.33
C -0.68 0.03 -2.77
F -1.48 -0.60 -3.66
C -0.61 -0.82 -1.53
O 0.14 -0.07 -0.58
C 0.33 -0.60 0.62
S -0.23 -2.05 1.12
C 1.11 0.34 1.50
C 0.24 0.90 2.59
F 0.97 1.72 3.38
F -0.75 1.65 2.05
H -1.07 1.03 -2.59
H -1.61 -1.01 -1.14
H -0.12 -1.77 -1.74
H 1.93 -0.20 1.96
H 1.50 1.17 0.91
H -0.22 0.13 3.21

17
FC(F)COC(=S)CC(F)F conformer 2, 0.49 kcal/mol
F 2.83 0.23 -0.89
C 2.42 -0.50 0.18
F 3.53 -0.92 0.83
C 1.64 0.37 1.13
O 0.42 0.80 0.51
C -0.64 0.01 0.58
S -0.73 -1.45 1.30
C -1.80 0.64 -0.15
C -2.18 -0.19 -1.36
F -3.22 0.40 -1.99
F -1.14 -0.23 -2.23
H 1.87 -1.36 -0.19
H 1.43 -0.17 2.04
H 2.21 1.28 1.33
H -2.66 0.68 0.51
H -1.54 1.64 -0.49
H -2.46 -1.22 -1.11

17
FC(F)COC(=S)CC(F)F conformer 3, 0.65 kcal/mol
F 0.88 2.76 0.06
C -0.02 2.46 1.02
F 0.24 3.24 2.09
C 0.11 1.03 1.44
O -0.25 0.25 0.30
C -0.26 -1.08 0.43
S 0.08 -1.90 1.79
C -0.61 -1.70 -0.89
C 0.38 -1.32 -1.97
F 0.01 -1.90 -3.14
F 1.61 -1.81 -1.65
H -1.01 2.71 0.64
H 1.14 0.81 1.73
H -0.55 0.81 2.28
H -0.64 -2.78 -0.80
H -1.59 -1.33 -1.20
H 0.48 -0.25 -2.12

17
FC(F)COC(=S)CC(F)F conformer 4, 1.08 kcal/mol
F -2.00 2.45 -0.15
C -1.82 2.01 1.11
F -2.83 1.16 1.40
C -0.49 1.31 1.24
O -0.50 0.23 0.32
C 0.58 -0.56 0.29
S 1.90 -0.39 1.23
C 0.41 -1.63 -0.74
C 1.51 -1.58 -1.77
F 1.34 -2.59 -2.66
F 1.43 -0.42 -2.47
H -1.89 2.86 1.79
H -0.36 0.94 2.26
H 0.32 2.00 1.01
H -0.55 -1.52 -1.25
H 0.45 -2.61 -0.25
H 2.51 -1.65 -1.35

FC(F)/C=C\C=C\S:

conformer  shape                                                    relative energy (kcal/mol)
1          F1-C2-C4-C5 123°; C4-C5-C6-C7 180°; C6-C7-S8-H14 -1°     0.00
2          F1-C2-C4-C5 121°; C4-C5-C6-C7 -180°; C6-C7-S8-H14 -177°  0.25
3          F1-C2-C4-C5 96°; C4-C5-C6-C7 -38°; C6-C7-S8-H14 164°     1.72

14
FC(F)/C=C\C=C\S conformer 1, 0.00 kcal/mol
F -2.44 -0.64 -1.95
C -1.82 -0.91 -0.77
F -2.46 -1.99 -0.24
C -0.39 -1.23 -1.01
C 0.65 -0.58 -0.47
C 0.60 0.54 0.45
C 1.72 1.10 0.93
S 1.85 2.44 2.03
H -2.00 -0.07 -0.10
H -0.22 -2.06 -1.69
H 1.64 -0.92 -0.73
H -0.36 0.93 0.76
H 2.69 0.72 0.63
H 0.54 2.66 2.16

14
FC(F)/C=C\C=C\S conformer 2, 0.25 kcal/mol
F -3.29 0.12 -0.21
C -2.16 -0.49 -0.67
F -2.54 -1.23 -1.75
C -1.17 0.53 -1.09
C 0.06 0.66 -0.58
C 0.67 -0.14 0.47
C 1.92 0.10 0.89
S 2.70 -0.85 2.13
H -1.82 -1.18 0.09
H -1.51 1.20 -1.87
H 0.69 1.46 -0.97
H 0.11 -0.96 0.91
H 2.50 0.92 0.47
H 3.83 -0.14 2.18

14
FC(F)/C=C\C=C\S conformer 3, 1.72 kcal/mol
F 0.58 -1.36 -1.76
C 1.19 -0.25 -1.25
F 2.28 -0.02 -2.04
C 0.30 0.94 -1.30
C -0.46 1.35 -0.27
C -0.62 0.69 1.02
C -0.70 -0.65 1.17
S -0.81 -1.39 2.75
H 1.54 -0.50 -0.25
H 0.32 1.49 -2.22
H -1.00 2.28 -0.39
H -0.73 1.32 1.89
H -0.68 -1.31 0.32
H -1.21 -2.59 2.33

COC[C@@H](Br)CCCc1ccccc1:

conformer  shape                                                                                         relative energy (kcal/mol)
1          C1-O2-C3-C4 -68°; O2-C3-C4-Br5 -177°; C3-C4-C6-C7 -179°; C4-C6-C7-C8 -49°; C6-C7-C8-C9 -51°   0.00
2          C1-O2-C3-C4 -179°; O2-C3-C4-Br5 174°; C3-C4-C6-C7 174°; C4-C6-C7-C8 -178°; C6-C7-C8-C9 63°    0.29
3          C1-O2-C3-C4 -179°; O2-C3-C4-Br5 174°; C3-C4-C6-C7 -180°; C4-C6-C7-C8 -57°; C6-C7-C8-C9 -175°  0.45
4          C1-O2-C3-C4 -86°; O2-C3-C4-Br5 173°; C3-C4-C6-C7 176°; C4-C6-C7-C8 -82°; C6-C7-C8-C9 63°      0.57
5          C1-O2-C3-C4 178°; O2-C3-C4-Br5 -71°; C3-C4-C6-C7 175°; C4-C6-C7-C8 -57°; C6-C7-C8-C9 -54°     1.06